Conformers, computed (isolated molecules, atoms numbered as in the SMILES, hydrogens last, machine-learned potential, ±0.004 eV)

**CC(=O)N[C@H]1CC[C@]2(Sc3ncn[nH]3)NCO[C@@H]3CCO[C@]32C1**

conformer: shape, energy above the lowest (eV)
1: C1-C2-N4-C5 -178°; C2-N4-C5-C6 80°; C7-C8-S9-C10 -64°; C8-S9-C10-N11 -42°; N4 on C5 axial; S9 on C8 equatorial; N15 on C8 axial; O21 on C22 axial; C18 on C22 equatorial; C7 on C8 equatorial; S9 on C8 axial; C19 on C18 equatorial; O21 on C22 equatorial; C23 on C22 axial; hydrogen bond N4-H···O21 2.10 Å; hydrogen bond N15-H···N11 2.17 Å, 0.000
2: C1-C2-N4-C5 -180°; C2-N4-C5-C6 81°; C7-C8-S9-C10 -64°; C8-S9-C10-N11 -44°; N4 on C5 axial; S9 on C8 equatorial; N15 on C8 axial; O21 on C22 axial; C18 on C22 equatorial; C7 on C8 equatorial; S9 on C8 axial; C19 on C18 equatorial; O21 on C22 equatorial; C23 on C22 axial; hydrogen bond N4-H···O21 2.10 Å; hydrogen bond N15-H···N11 2.17 Å, 0.001
3: C1-C2-N4-C5 168°; C2-N4-C5-C6 164°; C7-C8-S9-C10 -66°; C8-S9-C10-N11 -33°; N4 on C5 axial; S9 on C8 equatorial; N15 on C8 axial; O21 on C22 axial; C18 on C22 equatorial; C7 on C8 equatorial; S9 on C8 axial; C19 on C18 equatorial; O21 on C22 equatorial; C23 on C22 axial; hydrogen bond N15-H···N11 2.13 Å, 0.088
4: C1-C2-N4-C5 167°; C2-N4-C5-C6 163°; C7-C8-S9-C10 -65°; C8-S9-C10-N11 -33°; N4 on C5 axial; S9 on C8 equatorial; N15 on C8 axial; O21 on C22 axial; C18 on C22 equatorial; C7 on C8 equatorial; S9 on C8 axial; C19 on C18 equatorial; O21 on C22 equatorial; C23 on C22 axial; hydrogen bond N15-H···N11 2.14 Å, 0.089
5: C1-C2-N4-C5 175°; C2-N4-C5-C6 160°; C7-C8-S9-C10 -61°; C8-S9-C10-N11 147°; hydrogen bond N14-H···N15 2.14 Å, 0.233

**CC(=O)N[C@H]1CC[C@@]2(Sc3ncn[nH]3)NCO[C@H]3CCO[C@@]32C1**

1: C1-C2-N4-C5 -179°; C2-N4-C5-C6 76°; C7-C8-S9-C10 63°; C8-S9-C10-N11 -148°; N4 on C5 equatorial; S9 on C8 equatorial; N15 on C8 axial; O21 on C22 axial; C18 on C22 equatorial; C7 on C8 equatorial; S9 on C8 axial; C19 on C18 equatorial; O21 on C22 equatorial; C23 on C22 axial; hydrogen bond N14-H···N15 2.13 Å, 0.000
2: C1-C2-N4-C5 179°; C2-N4-C5-C6 -62°; C7-C8-S9-C10 68°; C8-S9-C10-N11 26°; N4 on C5 equatorial; S9 on C8 equatorial; N15 on C8 axial; O21 on C22 axial; C18 on C22 equatorial; C7 on C8 equatorial; S9 on C8 axial; C19 on C18 equatorial; O21 on C22 equatorial; C23 on C22 axial; hydrogen bond N15-H···N11 2.14 Å, 0.038
3: C1-C2-N4-C5 -179°; C2-N4-C5-C6 -77°; C7-C8-S9-C10 60°; C8-S9-C10-N11 -150°; hydrogen bond N14-H···N15 2.10 Å; hydrogen bond N15-H···O3 2.07 Å, 0.076
4: C1-C2-N4-C5 -173°; C2-N4-C5-C6 164°; C7-C8-S9-C10 62°; C8-S9-C10-N11 -149°; hydrogen bond N14-H···N15 2.12 Å, 0.155
5: C1-C2-N4-C5 176°; C2-N4-C5-C6 163°; C7-C8-S9-C10 67°; C8-S9-C10-N11 17°; hydrogen bond N15-H···N11 2.14 Å, 0.162

**CC(=O)N[C@H]1CC[C@]23CCNC[C@H]2CC[C@]13N(C)C**

1: C1-C2-N4-C5 175°; C2-N4-C5-C6 79°; C15-C16-N17-C18 37°; C7 on C8 axial; C16 on C8 equatorial; C14 on C13 axial, 0.000
2: C1-C2-N4-C5 177°; C2-N4-C5-C6 76°; C15-C16-N17-C18 37°; C7 on C8 axial; C16 on C8 equatorial; C14 on C13 axial, 0.001
3: C1-C2-N4-C5 179°; C2-N4-C5-C6 140°; C15-C16-N17-C18 179°; C7 on C8 axial; C16 on C8 equatorial; C14 on C13 axial, 0.007
4: C1-C2-N4-C5 -8°; C2-N4-C5-C6 131°; C15-C16-N17-C18 178°; C7 on C8 axial; C16 on C8 equatorial; C14 on C13 axial, 0.122
5: C1-C2-N4-C5 177°; C2-N4-C5-C6 78°; C15-C16-N17-C18 47°, 0.128

**CC(=O)N[C@H]1CC[C@]23CCNC[C@@H]2CC[C@@]13N(C)C**

1: C1-C2-N4-C5 -178°; C2-N4-C5-C6 161°; C15-C16-N17-C18 -78°, 0.000
2: C1-C2-N4-C5 -179°; C2-N4-C5-C6 162°; C15-C16-N17-C18 57°, 0.014
3: C1-C2-N4-C5 -8°; C2-N4-C5-C6 159°; C15-C16-N17-C18 58°, 0.119

**CC(=O)N[C@H]1CC[C@H]2[C@H](C)[C@@H]3CNCC[C@@]3(S(C)(=O)=O)[C@@H]21**

1: C1-C2-N4-C5 -180°; C2-N4-C5-C6 162°; C15-C16-S17-C18 34°; C9 on C11 equatorial; S17 on C16 axial; C21 on C16 equatorial, 0.000
2: C1-C2-N4-C5 -179°; C2-N4-C5-C6 162°; C15-C16-S17-C18 31°; C9 on C11 equatorial; S17 on C16 axial; C21 on C16 equatorial, 0.038
3: C1-C2-N4-C5 -175°; C2-N4-C5-C6 -63°; C15-C16-S17-C18 -52°, 0.132
4: C1-C2-N4-C5 -175°; C2-N4-C5-C6 109°; C15-C16-S17-C18 61°; hydrogen bond N13-H···O20 2.12 Å, 0.169

**CC(=O)N[C@H]1CC[C@H]2[C@@H](C)[C@@H]3CNCC[C@]3(S(C)(=O)=O)[C@@H]21**

1: C1-C2-N4-C5 -171°; C2-N4-C5-C6 -64°; C15-C16-S17-C18 -175°, 0.000
2: C1-C2-N4-C5 -179°; C2-N4-C5-C6 74°; C15-C16-S17-C18 -43°; C9 on C11 axial; S17 on C16 axial; C21 on C16 equatorial, 0.038
3: C1-C2-N4-C5 -168°; C2-N4-C5-C6 -71°; C15-C16-S17-C18 -174°, 0.054
4: C1-C2-N4-C5 -173°; C2-N4-C5-C6 136°; C15-C16-S17-C18 -55°, 0.099